Calculated positions (Å), relaxed molecules. Atoms in the order of the SMILES, hydrogens last

{"atoms": ["C", "C", "C", "C", "C", "C", "C", "O", "O", "C", "O", "H", "H", "H", "H", "H", "H", "H", "H", "H", "H"],
 "positions": [[-0.219, 1.324, -1.341], [-0.598, 0.342, -0.225], [-1.231, 1.104, 0.935], [-1.591, -0.694, -0.765], [0.64, -0.364, 0.245], [1.212, -0.409, 1.453], [2.421, -1.253, 1.38], [3.205, -1.543, 2.228], [2.544, -1.709, 0.076], [1.492, -1.203, -0.659], [1.359, -1.445, -1.819], [-1.116, 1.839, -1.685], [0.485, 2.073, -0.977], [0.227, 0.804, -2.186], [-2.128, 1.615, 0.588], [-0.55, 1.855, 1.336], [-1.519, 0.43, 1.742], [-1.871, -1.406, 0.012], [-2.494, -0.183, -1.101], [-1.169, -1.241, -1.605], [0.902, 0.062, 2.371]]}

Bonds of each atom but hydrogen, with their lengths:
C1: C2 1.534, H12 1.090, H13 1.090, H14 1.088
C2: C1 1.534, C3 1.525, C4 1.533, C5 1.501
C3: C2 1.525, H15 1.089, H16 1.090, H17 1.090
C4: C2 1.533, H18 1.090, H19 1.091, H20 1.088
C5: C2 1.501, C6 1.337, C10 1.499
C6: C5 1.337, C7 1.476, H21 1.077
C7: C6 1.476, O8 1.191, O9 1.387
O8: C7 1.191
O9: C7 1.387, C10 1.379
C10: C5 1.499, O9 1.379, O11 1.192
O11: C10 1.192

Double bonds: C5=C6, C7=O8, C10=O11

SMILES: CC(C)(C)C1=CC(=O)OC1=O

{"atoms": ["C", "O", "C", "C", "C", "Cl", "O", "C", "C", "C", "C", "C", "C", "H", "H", "H", "H", "H", "H", "H", "H", "H", "H", "H", "H", "H"],
 "positions": [[1.305, -2.748, -1.95], [1.123, -1.356, -2.073], [-0.206, -1.036, -2.426], [-0.32, 0.471, -2.503], [0.027, 1.115, -1.181], [-0.016, 2.915, -1.376], [-0.901, 0.698, -0.242], [-0.594, 0.818, 1.093], [-1.488, 0.195, 1.96], [-1.268, 0.246, 3.327], [-0.159, 0.917, 3.837], [0.72, 1.539, 2.963], [0.511, 1.501, 1.585], [2.341, -2.917, -1.676], [1.094, -3.256, -2.896], [0.653, -3.163, -1.176], [-0.9, -1.434, -1.679], [-0.457, -1.479, -3.396], [0.36, 0.856, -3.262], [-1.336, 0.755, -2.774], [1.041, 0.879, -0.87], [-2.341, -0.321, 1.544], [-1.964, -0.24, 3.997], [0.012, 0.957, 4.903], [1.578, 2.072, 3.347], [1.19, 2.019, 0.927]]}

Bonds of each atom but hydrogen, with their lengths:
C1: O2 1.409, H14 1.085, H15 1.094, H16 1.094
O2: C1 1.409, C3 1.412
C3: O2 1.412, C4 1.513, H17 1.095, H18 1.096
C4: C3 1.513, C5 1.511, H19 1.089, H20 1.089
C5: C4 1.511, Cl6 1.811, O7 1.384, H21 1.087
Cl6: C5 1.811
O7: C5 1.384, C8 1.375
C8: O7 1.375, C9 1.392, C13 1.389
C9: C8 1.392, C10 1.386, H22 1.080
C10: C9 1.386, C11 1.393, H23 1.081
C11: C10 1.393, C12 1.387, H24 1.080
C12: C11 1.387, C13 1.394, H25 1.081
C13: C8 1.389, C12 1.394, H26 1.078

Aromatic bonds: C8:C9, C8:C13, C9:C10, C10:C11, C11:C12, C12:C13

SMILES: COCC[C@@H](Cl)Oc1ccccc1

{"atoms": ["F", "C", "N", "C", "C", "F", "F", "F", "H", "H", "H"],
 "positions": [[-1.795, 0.132, -1.887], [-1.64, 0.893, -0.788], [-0.733, 0.726, 0.049], [0.211, -0.35, -0.175], [1.223, -0.366, 0.942], [0.65, -0.555, 2.131], [1.918, 0.769, 1.002], [2.093, -1.364, 0.748], [-2.396, 1.662, -0.721], [-0.283, -1.322, -0.19], [0.751, -0.224, -1.112]]}

Bonds of each atom but hydrogen, with their lengths:
F1: C2 1.346
C2: F1 1.346, N3 1.245, H9 1.080
N3: C2 1.245, C4 1.449
C4: N3 1.449, C5 1.507, H10 1.090, H11 1.089
C5: C4 1.507, F6 1.333, F7 1.332, F8 1.338
F6: C5 1.333
F7: C5 1.332
F8: C5 1.338

Double bond: C2=N3

SMILES: F/C=N\CC(F)(F)F

{"atoms": ["C", "C", "C", "N", "O", "C", "O", "C", "O", "C", "F", "F", "F", "H", "H", "H", "H", "H", "H", "H", "H"],
 "positions": [[-1.614, 1.378, 1.958], [-1.69, 2.454, 0.888], [-0.952, 2.133, -0.368], [-0.326, 1.031, -0.478], [0.291, 0.971, -1.757], [0.987, -0.185, -1.952], [1.548, -0.352, -2.989], [0.972, -1.162, -0.798], [1.751, -2.278, -1.208], [1.837, -3.25, -0.292], [2.39, -2.828, 0.853], [2.581, -4.219, -0.783], [0.641, -3.758, 0.031], [-2.028, 0.438, 1.597], [-0.583, 1.195, 2.254], [-2.174, 1.684, 2.838], [-2.729, 2.656, 0.616], [-1.298, 3.402, 1.265], [-0.948, 2.844, -1.19], [-0.051, -1.459, -0.575], [1.395, -0.696, 0.09]]}

Bonds of each atom but hydrogen, with their lengths:
C1: C2 1.519, H14 1.089, H15 1.088, H16 1.087
C2: C1 1.519, C3 1.492, H17 1.093, H18 1.093
C3: C2 1.492, N4 1.272, H19 1.087
N4: C3 1.272, O5 1.421
O5: N4 1.421, C6 1.363
C6: O5 1.363, O7 1.191, C8 1.512
O7: C6 1.191
C8: C6 1.512, O9 1.421, H20 1.088, H21 1.088
O9: C8 1.421, C10 1.338
C10: O9 1.338, F11 1.340, F12 1.317, F13 1.339
F11: C10 1.340
F12: C10 1.317
F13: C10 1.339

Double bonds: C3=N4, C6=O7

SMILES: CC/C=N/OC(=O)COC(F)(F)F

{"atoms": ["N", "C", "O", "C", "O", "C", "C", "C", "C", "C", "C", "N", "O", "O", "H", "H", "H", "H", "H", "H", "H", "H", "H", "H"],
 "positions": [[-2.797, -1.488, 1.756], [-2.077, -0.339, 1.374], [-1.887, 0.459, 2.467], [-0.793, -0.73, 0.661], [-0.197, 0.464, 0.217], [1.0, 0.364, -0.435], [1.552, 1.568, -0.867], [2.767, 1.566, -1.532], [3.44, 0.369, -1.772], [2.879, -0.823, -1.341], [1.656, -0.838, -0.669], [-2.879, 0.513, 0.306], [-2.951, 1.716, 0.472], [-3.349, -0.113, -0.629], [-3.556, -1.236, 2.373], [-3.154, -1.98, 0.949], [-1.686, 1.346, 2.146], [-0.17, -1.247, 1.392], [-1.021, -1.396, -0.175], [1.015, 2.486, -0.674], [3.192, 2.503, -1.864], [4.388, 0.371, -2.288], [3.389, -1.759, -1.522], [1.24, -1.778, -0.342]]}

Bonds of each atom but hydrogen, with their lengths:
N1: C2 1.409, H15 1.010, H16 1.010
C2: N1 1.409, O3 1.367, C4 1.520, N12 1.584
O3: C2 1.367, H17 0.964
C4: C2 1.520, O5 1.406, H18 1.091, H19 1.093
O5: C4 1.406, C6 1.367
C6: O5 1.367, C7 1.393, C11 1.389
C7: C6 1.393, C8 1.385, H20 1.081
C8: C7 1.385, C9 1.394, H21 1.081
C9: C8 1.394, C10 1.386, H22 1.079
C10: C9 1.386, C11 1.396, H23 1.081
C11: C6 1.389, C10 1.396, H24 1.079
N12: C2 1.584, O13 1.217, O14 1.219
O13: N12 1.217
O14: N12 1.219

Double bond: N12=O13
Aromatic bonds: C6:C7, C6:C11, C7:C8, C8:C9, C9:C10, C10:C11

SMILES: N[C@@](O)(COc1ccccc1)[N+](=O)[O-]

{"atoms": ["C", "S", "C", "O", "C", "C", "O", "C", "C", "C", "O", "H", "H", "H", "H", "H", "H", "H", "H", "H", "H"],
 "positions": [[4.088, -1.588, -0.003], [2.723, -1.003, -1.022], [1.478, -0.817, 0.179], [1.79, -1.15, 1.414], [0.235, -0.345, -0.165], [-0.753, -0.209, 0.855], [-0.531, -0.511, 2.047], [-2.118, 0.321, 0.479], [-2.052, 1.574, -0.348], [-3.092, 1.896, -1.324], [-1.82, 1.398, -1.749], [4.921, -1.722, -0.688], [3.838, -2.533, 0.466], [4.343, -0.851, 0.751], [0.939, -0.976, 1.941], [0.015, -0.074, -1.185], [-2.644, -0.445, -0.094], [-2.667, 0.502, 1.402], [-1.489, 2.396, 0.081], [-3.918, 1.208, -1.457], [-3.283, 2.929, -1.581]]}

Bonds of each atom but hydrogen, with their lengths:
C1: S2 1.801, H12 1.087, H13 1.084, H14 1.085
S2: C1 1.801, C3 1.740
C3: S2 1.740, O4 1.317, C5 1.373
O4: C3 1.317, H15 1.016
C5: C3 1.373, C6 1.427, H16 1.078
C6: C5 1.427, O7 1.250, C8 1.512
O7: C6 1.250
C8: C6 1.512, C9 1.503, H17 1.092, H18 1.089
C9: C8 1.503, C10 1.462, O11 1.431, H19 1.085
C10: C9 1.462, O11 1.431, H20 1.083, H21 1.081
O11: C9 1.431, C10 1.431

Double bonds: C3=C5, C6=O7

SMILES: CS/C(O)=C/C(=O)C[C@@H]1CO1

{"atoms": ["C", "C", "C", "C", "O", "C", "C", "C", "O", "C", "C", "C", "C", "N", "O", "O", "C", "C", "H", "H", "H", "H", "H", "H", "H", "H", "H", "H", "H"],
 "positions": [[4.506, 0.99, 1.342], [4.234, 1.559, 0.316], [3.859, 2.245, -0.917], [2.374, 2.105, -1.231], [1.706, 3.081, -1.494], [1.825, 0.726, -1.228], [0.531, 0.524, -1.48], [-0.132, -0.815, -1.488], [0.854, -1.81, -1.283], [-1.209, -0.863, -0.422], [-2.556, -0.884, -0.772], [-3.541, -0.916, 0.21], [-3.145, -0.932, 1.536], [-4.177, -0.969, 2.58], [-5.345, -0.984, 2.221], [-3.804, -0.981, 3.744], [-1.809, -0.912, 1.915], [-0.842, -0.876, 0.924], [4.759, 0.497, 2.248], [4.418, 1.818, -1.755], [4.09, 3.306, -0.861], [2.49, -0.1, -1.019], [-0.107, 1.38, -1.673], [-0.613, -0.95, -2.465], [0.413, -2.662, -1.249], [-2.841, -0.876, -1.815], [-4.591, -0.933, -0.035], [-1.552, -0.92, 2.962], [0.207, -0.853, 1.188]]}

Bonds of each atom but hydrogen, with their lengths:
C1: C2 1.204, H19 1.062
C2: C1 1.204, C3 1.460
C3: C2 1.460, C4 1.524, H20 1.094, H21 1.087
C4: C3 1.524, O5 1.212, C6 1.484
O5: C4 1.212
C6: C4 1.484, C7 1.334, H22 1.081
C7: C6 1.334, C8 1.494, H23 1.085
C8: C7 1.494, O9 1.416, C10 1.516, H24 1.097
O9: C8 1.416, H25 0.960
C10: C8 1.516, C11 1.392, C18 1.395
C11: C10 1.392, C12 1.391, H26 1.081
C12: C11 1.391, C13 1.384, H27 1.078
C13: C12 1.384, N14 1.468, C17 1.389
N14: C13 1.468, O15 1.222, O16 1.222
O15: N14 1.222
O16: N14 1.222
C17: C13 1.389, C18 1.385, H28 1.078
C18: C10 1.395, C17 1.385, H29 1.082

Double bonds: C4=O5, C6=C7, N14=O15
Triple bond: C1#C2
Aromatic bonds: C10:C11, C10:C18, C11:C12, C12:C13, C13:C17, C17:C18

SMILES: C#CCC(=O)/C=C/[C@@H](O)c1ccc([N+](=O)[O-])cc1

{"atoms": ["C", "C", "C", "N", "C", "O", "H", "H", "H", "H", "H", "H", "H", "H", "H", "H", "H"],
 "positions": [[1.99, -0.298, 0.544], [0.969, -0.215, -0.585], [-0.348, 0.441, -0.183], [-1.299, 0.586, -1.29], [-1.073, -0.324, 0.915], [-2.294, 0.299, 1.243], [2.164, 0.684, 0.984], [1.659, -0.965, 1.337], [2.945, -0.672, 0.177], [1.39, 0.354, -1.417], [0.757, -1.217, -0.97], [-0.15, 1.448, 0.194], [-1.366, -0.286, -1.803], [-0.983, 1.287, -1.946], [-1.237, -1.357, 0.577], [-0.475, -0.361, 1.823], [-2.649, 0.602, 0.4]]}

Bonds of each atom but hydrogen, with their lengths:
C1: C2 1.524, H7 1.090, H8 1.088, H9 1.089
C2: C1 1.524, C3 1.525, H10 1.092, H11 1.094
C3: C2 1.525, N4 1.467, C5 1.522, H12 1.093
N4: C3 1.467, H13 1.014, H14 1.011
C5: C3 1.522, O6 1.409, H15 1.099, H16 1.088
O6: C5 1.409, H17 0.964

SMILES: CC[C@@H](N)CO